# Bonds broken and formed (calculated, gas phase, 298.15 K, bond dissociation enthalpies in kJ/mol, from a machine-learned potential, ±2 kJ/mol)

COc1cccc2nnccc12 + chloromethane (CCl) → methane (C) + COc1cccc2nncc(Cl)c12; broken H-C in COc1cccc2nnccc12 470.7, C-Cl in chloromethane (CCl) 349.7; formed H-C in methane (C) 438.0, C-Cl in COc1cccc2nncc(Cl)c12 381.5; ΔH 820.4 - 819.5 = 0.9 kJ/mol